# Bonds broken and formed, calculated (gas phase, 298.15 K, bond dissociation enthalpies in kJ/mol, machine-learned potential, ±2 kJ/mol)

C=CC(S)OC=CC(F)F + O -> C=CO + FC(F)C=COCS
Broken: C-C in C=CC(S)OC=CC(F)F 399.1, O-H in O 496.4
Formed: C-O in C=CO 458.8, C-H in FC(F)C=COCS 392.6
ΔH = 895.5 - 851.4 = 44.1 kJ/mol